## Calculated reaction enthalpies from bond strengths (gas phase, 298.15 K, bond dissociation enthalpies in kJ/mol, ±2 kJ/mol)

C=CC(C)CC(C)=O + hydrogen peroxide, OO → water, O + C=CC(C)(O)CC(C)=O; broken H-C in C=CC(C)CC(C)=O 346.2, O-O in hydrogen peroxide, OO 209.5; formed H-O in water, O 496.4, C-O in C=CC(C)(O)CC(C)=O 347.0; ΔH 555.7 - 843.4 = -287.7 kJ/mol

O=Cc1cc(Br)on1 + chloromethane, CCl → methane, C + O=Cc1noc(Br)c1Cl; broken H-C in O=Cc1cc(Br)on1 518.3, C-Cl in chloromethane, CCl 349.7; formed H-C in methane, C 438.0, C-Cl in O=Cc1noc(Br)c1Cl 421.8; ΔH 868.0 - 859.8 = 8.2 kJ/mol

C=CSC(C=C)C(C)=O + hydrogen, [H][H] → C=CCSC=C + acetaldehyde, CC=O; broken C-C in C=CSC(C=C)C(C)=O 269.1, H-H in hydrogen, [H][H] 435.4; formed C-H in C=CCSC=C 344.3, C-H in acetaldehyde, CC=O 372.9; ΔH 704.5 - 717.2 = -12.7 kJ/mol